Bond lengths and angles (computed, gas phase, atoms numbered as in the SMILES, hydrogens last)

**Nc1c[nH]c(Br)n1**

bond: length (Å)
N1-C2: 1.393
C2:C3: 1.369
C3:N4: 1.388
N4:C5: 1.347
C5-Br6: 1.859
C5:N7: 1.306
N7:C2: 1.375

angle: value (degrees)
N1-C2-C3: 129.5
N1-C2-N7: 119.6
C3-C2-N7: 110.9
C2-C3-N4: 104.7
C3-N4-C5: 106.7
N4-C5-Br6: 121.3
N4-C5-N7: 113.1
Br6-C5-N7: 125.6
C5-N7-C2: 104.6

**CO[C@@H]1C[C@H](N(C)C)CO1**

bond: length (Å)
C1-O2: 1.416
O2-C3: 1.400
C3-C4: 1.528
C4-C5: 1.534
C5-N6: 1.453
N6-C7: 1.454
N6-C8: 1.453
C5-C9: 1.526
C9-O10: 1.422
O10-C3: 1.412

angle: value (degrees)
C1-O2-C3: 112.3
O2-C3-C4: 107.9
O2-C3-O10: 112.1
C4-C3-O10: 106.6
C3-C4-C5: 104.6
C4-C5-N6: 113.1
C4-C5-C9: 101.5
N6-C5-C9: 113.2
C5-N6-C7: 110.6
C5-N6-C8: 110.6
C7-N6-C8: 109.4
C5-C9-O10: 104.1
C9-O10-C3: 107.0

**C1CO[C@@H]2NCC[C@H]2C1**

bond: length (Å)
C1-C2: 1.526
C2-O3: 1.423
O3-C4: 1.409
C4-N5: 1.438
N5-C6: 1.482
C6-C7: 1.541
C7-C8: 1.519
C8-C9: 1.515
C9-C1: 1.533
C8-C4: 1.516

angle: value (degrees)
C2-C1-C9: 111.7
C1-C2-O3: 112.7
C2-O3-C4: 108.4
O3-C4-N5: 112.5
O3-C4-C8: 111.9
N5-C4-C8: 103.7
C4-N5-C6: 107.5
N5-C6-C7: 105.7
C6-C7-C8: 101.4
C7-C8-C9: 121.9
C7-C8-C4: 100.7
C9-C8-C4: 109.2
C8-C9-C1: 107.2

**C#CCC(=O)/C=C/CC(C)C**

bond: length (Å)
C1#C2: 1.205
C2-C3: 1.460
C3-C4: 1.530
C4=O5: 1.214
C4-C6: 1.473
C6=C7: 1.338
C7-C8: 1.492
C8-C9: 1.534
C9-C10: 1.522
C9-C11: 1.523

angle: value (degrees)
C1-C2-C3: 178.9
C2-C3-C4: 112.6
C3-C4-O5: 119.7
C3-C4-C6: 119.4
O5-C4-C6: 120.9
C4-C6-C7: 124.5
C6-C7-C8: 124.7
C7-C8-C9: 112.4
C8-C9-C10: 110.0
C8-C9-C11: 111.2
C10-C9-C11: 110.9

**O=C(O)c1cnc2c(NC[C@@]34CCN[C@H]3SCC4)cccc2c1**

bond: length (Å)
O1=C2: 1.205
C2-O3: 1.349
C2-C4: 1.480
C4:C5: 1.414
C5:N6: 1.314
N6:C7: 1.359
C7:C8: 1.437
C8-N9: 1.365
N9-C10: 1.440
C10-C11: 1.535
C11-C12: 1.533
C12-C13: 1.556
C13-N14: 1.492
N14-C15: 1.444
C15-S16: 1.807
S16-C17: 1.849
C17-C18: 1.553
C8:C19: 1.385
C19:C20: 1.411
C20:C21: 1.369
C21:C22: 1.417
C22:C23: 1.408
C23:C4: 1.374
C22:C7: 1.416
C15-C11: 1.524
C18-C11: 1.524

angle: value (degrees)
O1-C2-O3: 122.4
O1-C2-C4: 124.9
O3-C2-C4: 112.7
C2-C4-C5: 122.2
C2-C4-C23: 118.9
C5-C4-C23: 118.9
C4-C5-N6: 123.2
C5-N6-C7: 118.2
N6-C7-C8: 117.1
N6-C7-C22: 123.0
C8-C7-C22: 119.9
C7-C8-N9: 117.4
C7-C8-C19: 118.2
N9-C8-C19: 124.4